Bond lengths and angles, calculated (gas phase, atoms numbered as in the SMILES, hydrogens last)

**OCC[C@H]1CCCC[C@]2(CC3CCCCCC3)C[C@H]12**

bond	length (Å)
O1-C2	1.421
C2-C3	1.519
C3-C4	1.531
C4-C5	1.533
C5-C6	1.527
C6-C7	1.527
C7-C8	1.530
C8-C9	1.515
C9-C10	1.517
C10-C11	1.531
C11-C12	1.531
C12-C13	1.531
C13-C14	1.530
C14-C15	1.528
C15-C16	1.525
C16-C17	1.528
C9-C18	1.508
C18-C19	1.510
C19-C4	1.513
C19-C9	1.503
C17-C11	1.534

angle	value (degrees)
O1-C2-C3	112.8
C2-C3-C4	114.7
C3-C4-C5	109.9
C3-C4-C19	110.6
C5-C4-C19	111.3
C4-C5-C6	115.1
C5-C6-C7	116.6
C6-C7-C8	113.8
C7-C8-C9	113.0
C8-C9-C10	116.0
C8-C9-C18	118.1
C8-C9-C19	117.4
C10-C9-C18	117.8
C10-C9-C19	115.7

**OCC[C@H]1CCCC[C@@]2(CC3CCCCCC3)C[C@H]12**

bond	length (Å)
O1-C2	1.426
C2-C3	1.513
C3-C4	1.525
C4-C5	1.539
C5-C6	1.543
C6-C7	1.548
C7-C8	1.555
C8-C9	1.516
C9-C10	1.524
C10-C11	1.535
C11-C12	1.535
C12-C13	1.529
C13-C14	1.525
C14-C15	1.528
C15-C16	1.530
C16-C17	1.532
C9-C18	1.518
C18-C19	1.501
C19-C4	1.501
C19-C9	1.506
C17-C11	1.530

angle	value (degrees)
O1-C2-C3	108.0
C2-C3-C4	112.9
C3-C4-C5	111.1
C3-C4-C19	114.2
C5-C4-C19	104.0
C4-C5-C6	116.7
C5-C6-C7	117.8
C6-C7-C8	117.9
C7-C8-C9	109.8
C8-C9-C10	116.1
C8-C9-C18	126.9
C8-C9-C19	109.9
C10-C9-C18	112.1
C10-C9-C19	120.2

**COc1ccc([C@H](C=O)/C=C\C(=O)O)cc1**

bond	length (Å)
C1-O2	1.415
O2-C3	1.358
C3:C4	1.392
C4:C5	1.395
C5:C6	1.388
C6-C7	1.520
C7-C8	1.513
C8=O9	1.207
C7-C10	1.498
C10=C11	1.338
C11-C12	1.473
C12=O13	1.209
C12-O14	1.350
C6:C15	1.399
C15:C16	1.383
C16:C3	1.397

angle	value (degrees)
C1-O2-C3	116.9
O2-C3-C4	124.5
O2-C3-C16	115.7
C4-C3-C16	119.8
C3-C4-C5	119.6
C4-C5-C6	121.1
C5-C6-C7	120.9
C5-C6-C15	118.7
C7-C6-C15	120.4
C6-C7-C8	108.0
C6-C7-C10	110.9
C8-C7-C10	111.5
C7-C8-O9	124.9
C7-C10-C11	127.0

**CS(=O)(=O)[C@]12CCC[C@H]1[C@H](C(F)F)OCC2**

bond	length (Å)
C1-S2	1.769
S2=O3	1.438
S2=O4	1.438
S2-C5	1.810
C5-C6	1.555
C6-C7	1.526
C7-C8	1.524
C8-C9	1.532
C9-C10	1.527
C10-C11	1.514
C11-F12	1.356
C11-F13	1.358
C10-O14	1.413
O14-C15	1.425
C15-C16	1.526
C9-C5	1.554
C16-C5	1.526

angle	value (degrees)
C1-S2-O3	106.2
C1-S2-O4	107.7
C1-S2-C5	109.3
O3-S2-O4	119.6
O3-S2-C5	106.6
O4-S2-C5	107.2
S2-C5-C6	104.7
S2-C5-C9	111.5
S2-C5-C16	112.2
C6-C5-C9	105.5
C6-C5-C16	111.1
C9-C5-C16	111.4
C5-C6-C7	105.2
C6-C7-C8	103.1